Heats of reaction, computed (isolated molecules, 298.15 K, from a machine-learned potential, ±0.9 kcal/mol):

reaction	ΔH (kcal/mol)
NC(C(=O)NCC(F)(F)F)c1ccc(F)cc1 + ClCl (chlorine) -> NC(C(=O)NCC(F)(F)F)c1ccc(F)cc1Cl + Cl (hydrogen chloride)	-28.7
NC(C(=O)NCC(F)(F)F)c1ccc(F)cc1 + ClCl (chlorine) -> NC(C(=O)NCC(F)(F)F)c1ccc(F)c(Cl)c1 + Cl (hydrogen chloride)	-26.8
NC(C(=O)NCC(F)(F)F)c1ccc(F)cc1 + ClCl (chlorine) -> NC(Cl)(C(=O)NCC(F)(F)F)c1ccc(F)cc1 + Cl (hydrogen chloride)	-31.3
NC(C(=O)NCC(F)(F)F)c1ccc(F)cc1 + O[N+](=O)[O-] (nitric acid) -> NC(C(=O)NCC(F)(F)F)c1ccc(F)c([N+](=O)[O-])c1 + O (water)	-23.3
NC(C(=O)NCC(F)(F)F)c1ccc(F)cc1 + C (methane) -> CC(=O)NCC(F)(F)F + NCc1ccc(F)cc1	6.7
NC(C(=O)NCC(F)(F)F)c1ccc(F)cc1 + ClCl (chlorine) -> NC(C(=O)NC(Cl)C(F)(F)F)c1ccc(F)cc1 + Cl (hydrogen chloride)	-26.2
NC(C(=O)NCC(F)(F)F)c1ccc(F)cc1 + O[N+](=O)[O-] (nitric acid) -> NC(C(=O)NCC(F)(F)F)c1ccc(F)cc1[N+](=O)[O-] + O (water)	-28.0
NC(C(=O)NCC(F)(F)F)c1ccc(F)cc1 + O (water) -> NC(C(=O)O)c1ccc(F)cc1 + NCC(F)(F)F	6.8
NC(C(=O)NCC1CC1)C(F)(F)F + O (water) -> NC(C(=O)O)C(F)(F)F + NCC1CC1 (aminomethylcyclopropane)	9.3
NC(C(=O)NCC1CC1)C(F)(F)F + ClCl (chlorine) -> NC(C(=O)NCC1CC1Cl)C(F)(F)F + Cl (hydrogen chloride)	-28.6
NC(C(=O)NCC1CC1)C(F)(F)F + [H][H] (hydrogen) -> CC(C)CNC(=O)C(N)C(F)(F)F	-38.1
NC(C(=O)NCC1CC1)C(F)(F)F + [H][H] (hydrogen) -> CCCCNC(=O)C(N)C(F)(F)F	-36.2
NC(C(=O)NCC1CC1)C(F)(F)F + C (methane) -> CC(N)C(=O)NCC1CC1 + FC(F)F (fluoroform)	4.2
NC(C(=O)NCC1CC1)C(F)(F)F + C (methane) -> CC(=O)NCC1CC1 + NCC(F)(F)F	1.6
NC(C(=O)NCC1CC1)C(F)(F)F + ClCl (chlorine) -> NC(C(=O)NCC1(Cl)CC1)C(F)(F)F + Cl (hydrogen chloride)	-31.3